**Electron affinities of radicals (computed, gas phase, 298.15 K, ±0.5 kcal/mol)**

radical,anion,electron affinity (kcal/mol)
[CH2]C(=O)OC(O)(C#N)CSC,[CH2-]C(=O)OC(O)(C#N)CSC,64.4
CSCC([O])C#N,CSCC([O-])C#N,72.4
C[Si](C)(C)CC([O])(C#N)CF,C[Si](C)(C)CC([O-])(C#N)CF,78.8
CSCC([O])(C#N)c1ccncc1,CSCC([O-])(C#N)c1ccncc1,80.4
C[Si](C)(C)CC([O])(C#N)c1ccc([N+](=O)[O-])cc1,C[Si](C)(C)CC([O-])(C#N)c1ccc([N+](=O)[O-])cc1,84.5
CSC([O])(C#N)C[N+](=O)[O-],CSC([O-])(C#N)C[N+](=O)[O-],89.3